## Computed bond dissociation enthalpies (gas phase, 298.15 K, ±0.4 kcal/mol)

### CC1CC(C=NO)N1

bond,radicals formed,bond dissociation enthalpy (kcal/mol)
C-H,CC1CC([C]=NO)N1 + [H] (hydrogen atom),104.5
C-H,CC1[CH]C(C=NO)N1 + [H] (hydrogen atom),103.0
C-H,[CH2]C1CC(C=NO)N1 + [H] (hydrogen atom),101.8
N-H,CC1CC(C=NO)[N]1 + [H] (hydrogen atom),95.9
C-H,C[C]1CC(C=NO)N1 + [H] (hydrogen atom),93.8
C-C,CC1C[CH]N1 + [CH]=NO,93.4
C-C,[CH3] (methyl radical) + ON=CC1C[CH]N1,87.1
O-H,CC1CC(C=N[O])N1 + [H] (hydrogen atom),84.0
C-H,CC1C[C](C=NO)N1 + [H] (hydrogen atom),79.7
N-O,CC1CC(C=[N])N1 + [OH] (hydroxyl radical),61.8

### Cc1nc(CN)c[nH]1

bond,radicals formed,bond dissociation enthalpy (kcal/mol)
C-H,Cc1nc(CN)[c][nH]1 + [H] (hydrogen atom),120.1
C-C,[CH3] (methyl radical) + NCc1c[nH][c]n1,109.6
C-C,Cc1n[c]c[nH]1 + [CH2]N,102.0
N-H,Cc1nc(C[NH])c[nH]1 + [H] (hydrogen atom),100.0
N-H,CC1=NC(CN)=C[N]1 + [H] (hydrogen atom),91.4
C-H,[CH2]c1nc(CN)c[nH]1 + [H] (hydrogen atom),89.8
C-H,Cc1nc([CH]N)c[nH]1 + [H] (hydrogen atom),81.9
C-N,[CH2]c1c[nH]c(C)n1 + [NH2] (amino radical),74.6

### CN(C)CC(O)CCO

bond,radicals formed,bond dissociation enthalpy (kcal/mol)
O-H,CN(C)CC([O])CCO + [H] (hydrogen atom),107.5
O-H,CN(C)CC(O)CC[O] + [H] (hydrogen atom),105.3
C-H,CN(C)CC(O)[CH]CO + [H] (hydrogen atom),99.9
C-O,[CH2]CC(O)CN(C)C + [OH] (hydroxyl radical),95.4
C-O,CN(C)C[CH]CCO + [OH] (hydroxyl radical),94.5
C-H,CN(C)[CH]C(O)CCO + [H] (hydrogen atom),94.3
C-H,[CH2]N(C)CC(O)CCO + [H] (hydrogen atom),92.7
C-H,CN(C)CC(O)C[CH]O + [H] (hydrogen atom),92.5
C-H,CN(C)C[C](O)CCO + [H] (hydrogen atom),92.1
C-C,[CH2]C(O)CN(C)C + [CH2]O,88.8
C-C,CN(C)C[CH]O + [CH2]CO,86.9
C-N,C[N]C + [CH2]C(O)CCO,82.4
C-C,[CH2]N(C)C + O[CH]CCO,79.1
C-N,[CH3] (methyl radical) + C[N]CC(O)CCO,77.5

### Cn1cccn1

bond,radicals formed,bond dissociation enthalpy (kcal/mol)
C-H,Cn1c[c]cn1 + [H] (hydrogen atom),120.5
C-H,Cn1[c]ccn1 + [H] (hydrogen atom),119.3
C-H,Cn1cc[c]n1 + [H] (hydrogen atom),117.4
C-N,[CH3] (methyl radical) + C1=C[N]N=C1,94.8
C-H,[CH2]n1cccn1 + [H] (hydrogen atom),94.2

### CSC=CC=N

bond,radicals formed,bond dissociation enthalpy (kcal/mol)
C-H,CSC=[C]C=N + [H] (hydrogen atom),112.2
C-C,[CH]=CSC + [CH]=N,106.4
C-H,CS[C]=CC=N + [H] (hydrogen atom),105.6
C-H,CSC=C[C]=N + [H] (hydrogen atom),96.5
C-H,[CH2]SC=CC=N + [H] (hydrogen atom),95.1
N-H,CSC=CC=[N] + [H] (hydrogen atom),91.5
C-S,C[S] + [CH]=CC=N,88.3
C-S,[CH3] (methyl radical) + N=CC=C[S],67.4

### FCCBr

bond,radicals formed,bond dissociation enthalpy (kcal/mol)
C-F,[F] (fluorine atom) + [CH2]CBr,108.9
C-H,FC[CH]Br + [H] (hydrogen atom),98.9
C-H,F[CH]CBr + [H] (hydrogen atom),96.2
C-C,[CH2]F + [CH2]Br,90.3
C-Br,[CH2]CF + [Br] (bromine atom),70.0

### C1NC2SCCC2CS1

bond,radicals formed,bond dissociation enthalpy (kcal/mol)
C-H,[CH]1CSC2NCSCC12 + [H] (hydrogen atom),99.0
N-H,C1[N]C2SCCC2CS1 + [H] (hydrogen atom),97.0
C-H,C1NC2SCC[C]2CS1 + [H] (hydrogen atom),96.0
C-H,[CH]1SCNC2SCCC12 + [H] (hydrogen atom),93.4
C-H,[CH]1CC2CSCNC2S1 + [H] (hydrogen atom),91.7
C-H,C1N[C]2SCCC2CS1 + [H] (hydrogen atom),90.7
C-H,[CH]1NC2SCCC2CS1 + [H] (hydrogen atom),90.6

### C=CC(N)N=C=O

bond,radicals formed,bond dissociation enthalpy (kcal/mol)
C-H,[CH]=CC(N)N=C=O + [H] (hydrogen atom),111.2
C-H,C=[C]C(N)N=C=O + [H] (hydrogen atom),110.2
N-H,C=CC([NH])N=C=O + [H] (hydrogen atom),102.8
C-C,[CH]=C (vinyl radical) + N[CH]N=C=O,91.7
C-H,C=C[C](N)N=C=O + [H] (hydrogen atom),76.2
C-N,C=C[CH]N + [N]=C=O,72.9
C-N,C=C[CH]N=C=O + [NH2] (amino radical),70.3